Bond dissociation enthalpies (calculated, isolated molecules, 298.15 K, some bonds left out, from a machine-learned potential, ±0.03 eV)

CC=CC(=NOCNC(C)=O)c1nnon1

| bond | radicals formed | bond dissociation enthalpy (eV) |
| --- | --- | --- |
| C-C | CC=C[C]=NOCNC(C)=O + [c]1nnon1 | 5.139 |
| C-C | [CH]=CC + CC(=O)NCON=[C]c1nnon1 | 4.911 |
| N-H | CC=CC(=NOC[N]C(C)=O)c1nnon1 + [H] (hydrogen atom) | 4.807 |
| C-H | C[C]=CC(=NOCNC(C)=O)c1nnon1 + [H] (hydrogen atom) | 4.691 |
| C-H | CC=[C]C(=NOCNC(C)=O)c1nnon1 + [H] (hydrogen atom) | 4.531 |
| C-C | [CH3] (methyl radical) + [CH]=CC(=NOCNC(C)=O)c1nnon1 | 4.460 |
| C-H | [CH2]C(=O)NCON=C(C=CC)c1nnon1 + [H] (hydrogen atom) | 4.271 |
| C-N | [CH2]ON=C(C=CC)c1nnon1 + CC([NH])=O | 4.271 |
| C-N | CC=CC(=NOC[NH])c1nnon1 + C[C]=O (acetyl radical) | 4.225 |
| C-H | CC=CC(=NO[CH]NC(C)=O)c1nnon1 + [H] (hydrogen atom) | 4.219 |
| C-C | CC=CC(=NOCN[C]=O)c1nnon1 + [CH3] (methyl radical) | 3.871 |
| C-H | [CH2]C=CC(=NOCNC(C)=O)c1nnon1 + [H] (hydrogen atom) | 3.625 |
| C-O | CC=CC(=N[O])c1nnon1 + [CH2]NC(C)=O | 2.612 |
| N-O | CC=CC(=[N])c1nnon1 + CC(=O)NC[O] | 2.543 |

CC=CC[Si](C)(CCCN)c1cccc(Br)c1

| bond | radicals formed | bond dissociation enthalpy (eV) |
| --- | --- | --- |
| C-H | CC=CC[Si](C)(CCCN)c1cc[c]c(Br)c1 + [H] (hydrogen atom) | 4.931 |
| C-H | CC=CC[Si](C)(CCCN)c1c[c]cc(Br)c1 + [H] (hydrogen atom) | 4.862 |
| C-H | CC=CC[Si](C)(CCCN)c1[c]c(Br)ccc1 + [H] (hydrogen atom) | 4.853 |
| C-H | CC=CC[Si](C)(CCCN)c1[c]ccc(Br)c1 + [H] (hydrogen atom) | 4.816 |
| C-H | C[C]=CC[Si](C)(CCCN)c1cccc(Br)c1 + [H] (hydrogen atom) | 4.697 |
| C-H | CC=[C]C[Si](C)(CCCN)c1cccc(Br)c1 + [H] (hydrogen atom) | 4.665 |
| C-Si | CC=CC[Si](C)CCCN + Brc1c[c]ccc1 | 4.526 |
| C-C | [CH3] (methyl radical) + [CH]=CC[Si](C)(CCCN)c1cccc(Br)c1 | 4.406 |
| C-H | [CH2][Si](CC=CC)(CCCN)c1cccc(Br)c1 + [H] (hydrogen atom) | 4.361 |
| C-C | [CH]=CC + [CH2][Si](C)(CCCN)c1cccc(Br)c1 | 4.334 |
| N-H | CC=CC[Si](C)(CCC[NH])c1cccc(Br)c1 + [H] (hydrogen atom) | 4.314 |
| C-H | CC=CC[Si](C)([CH]CCN)c1cccc(Br)c1 + [H] (hydrogen atom) | 4.196 |
| C-H | CC=CC[Si](C)(C[CH]CN)c1cccc(Br)c1 + [H] (hydrogen atom) | 4.156 |
| C-H | CC=CC[Si](C)(CC[CH]N)c1cccc(Br)c1 + [H] (hydrogen atom) | 4.013 |
| C-Si | CC=CC[Si](CCCN)c1cccc(Br)c1 + [CH3] (methyl radical) | 3.954 |
| C-Si | CC=CC[Si](C)c1cccc(Br)c1 + [CH2]CCN | 3.845 |
| C-C | [CH2][Si](C)(CC=CC)c1cccc(Br)c1 + [CH2]CN | 3.759 |
| C-N | [CH2]CC[Si](C)(CC=CC)c1cccc(Br)c1 + [NH2] (amino radical) | 3.738 |
| C-H | [CH2]C=CC[Si](C)(CCCN)c1cccc(Br)c1 + [H] (hydrogen atom) | 3.736 |
| C-H | CC=C[CH][Si](C)(CCCN)c1cccc(Br)c1 + [H] (hydrogen atom) | 3.696 |
| C-Br | CC=CC[Si](C)(CCCN)c1c[c]ccc1 + [Br] (bromine atom) | 3.562 |
| C-C | [CH2]C[Si](C)(CC=CC)c1cccc(Br)c1 + [CH2]N | 3.453 |
| C-Si | [CH2]C=CC + C[Si](CCCN)c1cccc(Br)c1 | 3.251 |

CC=CN1CC1

| bond | radicals formed | bond dissociation enthalpy (eV) |
| --- | --- | --- |
| C-H | C[C]=CN1CC1 + [H] (hydrogen atom) | 4.752 |
| C-H | CC=[C]N1CC1 + [H] (hydrogen atom) | 4.605 |
| C-C | [CH3] (methyl radical) + [CH]=CN1CC1 | 4.559 |
| C-H | CC=CN1[CH]C1 + [H] (hydrogen atom) | 4.531 |
| C-N | [CH]=CC + C1C[N]1 | 3.989 |
| C-H | [CH2]C=CN1CC1 + [H] (hydrogen atom) | 3.716 |

CC=Cc1nccc(Cl)c1[N+](=O)[O-]

| bond | radicals formed | bond dissociation enthalpy (eV) |
| --- | --- | --- |
| C-H | CC=Cc1nc[c]c(Cl)c1[N+](=O)[O-] + [H] (hydrogen atom) | 5.025 |
| C-C | [CH]=CC + O=[N+]([O-])c1[c]nccc1Cl | 5.016 |
| C-H | C[C]=Cc1nccc(Cl)c1[N+](=O)[O-] + [H] (hydrogen atom) | 4.756 |
| C-H | CC=Cc1n[c]cc(Cl)c1[N+](=O)[O-] + [H] (hydrogen atom) | 4.671 |
| C-H | CC=[C]c1nccc(Cl)c1[N+](=O)[O-] + [H] (hydrogen atom) | 4.646 |
| C-C | [CH3] (methyl radical) + [CH]=Cc1nccc(Cl)c1[N+](=O)[O-] | 4.538 |
| C-Cl | CC=Cc1ncc[c]c1[N+](=O)[O-] + [Cl] (chlorine atom) | 4.125 |
| C-H | [CH2]C=Cc1nccc(Cl)c1[N+](=O)[O-] + [H] (hydrogen atom) | 3.616 |

CCC#CC1CNCC(CO)C1C#N

| bond | radicals formed | bond dissociation enthalpy (eV) |
| --- | --- | --- |
| C-C | [CH2]C (ethyl radical) + [C]#CC1CNCC(CO)C1C#N | 5.434 |
| C-C | [C]#CCC + N#CC1[CH]CNCC1CO | 5.425 |
| C-C | CCC#CC1[CH]C(CO)CNC1 + [C]#N | 5.197 |
| O-H | CCC#CC1CNCC(C[O])C1C#N + [H] (hydrogen atom) | 4.584 |
| C-H | [CH2]CC#CC1CNCC(CO)C1C#N + [H] (hydrogen atom) | 4.433 |
| C-H | CCC#CC1CNC[C](CO)C1C#N + [H] (hydrogen atom) | 4.344 |
| N-H | CCC#CC1C[N]CC(CO)C1C#N + [H] (hydrogen atom) | 4.184 |
| C-O | [CH2]C1CNCC(C#CCC)C1C#N + [OH] (hydroxyl radical) | 4.150 |
| C-H | CCC#CC1[CH]NCC(CO)C1C#N + [H] (hydrogen atom) | 4.126 |
| C-H | CCC#CC1CN[CH]C(CO)C1C#N + [H] (hydrogen atom) | 4.052 |
| C-H | CCC#CC1CNCC([CH]O)C1C#N + [H] (hydrogen atom) | 4.005 |
| C-H | CCC#CC1CNCC(CO)[C]1C#N + [H] (hydrogen atom) | 3.946 |
| C-H | CCC#C[C]1CNCC(CO)C1C#N + [H] (hydrogen atom) | 3.867 |
| C-C | CCC#CC1CNC[CH]C1C#N + [CH2]O | 3.855 |
| C-H | C[CH]C#CC1CNCC(CO)C1C#N + [H] (hydrogen atom) | 3.839 |
| C-C | [CH3] (methyl radical) + [CH2]C#CC1CNCC(CO)C1C#N | 3.435 |